Bonds broken and formed (calculated, isolated molecules, 298.15 K, bond dissociation enthalpies in kcal/mol, from a machine-learned potential, ±0.5 kcal/mol)

Cc1cc(C(F)F)no1 + hydrogen, [H][H] → methane, C + FC(F)c1ccon1: ΔH -6.3 kcal/mol
  broken: C-C in Cc1cc(C(F)F)no1 113.8, H-H in hydrogen, [H][H] 104.1
  formed: C-H in methane, C 104.7, C-H in FC(F)c1ccon1 119.5

CC(C)C1=CC1 + chlorine, ClCl → CC(Cl)C1=CC1 + chloromethane, CCl: ΔH -20.2 kcal/mol
  broken: C-C in CC(C)C1=CC1 73.0, Cl-Cl in chlorine, ClCl 57.8
  formed: C-Cl in CC(Cl)C1=CC1 67.4, C-Cl in chloromethane, CCl 83.6

O=C(O)C1CC1C(F)F + hydrogen fluoride, F → O=C(O)C1CC1C(F)(F)F + hydrogen, [H][H]: ΔH 6.5 kcal/mol
  broken: C-H in O=C(O)C1CC1C(F)F 100.3, F-H in hydrogen fluoride, F 136.3
  formed: C-F in O=C(O)C1CC1C(F)(F)F 126.0, H-H in hydrogen, [H][H] 104.1